# Calculated isomers of C9H18F2N2O2SSi (gas phase, 298.15 K, machine-learned potential, ±0.3 kcal/mol)

isomer: enthalpy above the lowest of these (kcal/mol)
CNC[Si](C)(C)C(F)(F)/C(=N/O)[C@@H]1CSCO1: 0.0
CNC[Si](C)(C)C(F)(F)/C(=N\O)[C@@H]1CSCO1: 0.8